**Molecules in contact (computed, gas phase, best geometry found, against the relaxed molecules far apart, machine-learned potential, ±0.4 kJ/mol)**

| pair | binding energy (kJ/mol) | closest contact |
| --- | --- | --- |
| C=C[SiH3] with CC=O | 12 | H···O 2.60 Å |
| CC(C)=O with ClC(Cl)Cl | 24 | O···H 2.15 Å |
| N#C[C@@H](Br)CS with c1ccsc1 | 25 | H···C 2.63 Å |
| C[S@@](=O)/C=C/Cl with O=c1cccc[nH]1 | 52 | O···H 1.80 Å |